Computed electron affinities of radicals (gas phase, 298.15 K, machine-learned potential, ±2 kJ/mol)

radical	anion	electron affinity (kJ/mol)
CP(C)[CH]C(=O)C=[N+]=[N-]	CP(C)[CH-]C(=O)C=[N+]=[N-]	211
C=CC=CC(=O)[CH]Cl	C=CC=CC(=O)[CH-]Cl	213
N#C[CH]C(N)(C#N)C1CC1	N#C[CH-]C(N)(C#N)C1CC1	216
[CH2]S(=O)(=O)N1CCC(Cl)C1	[CH2-]S(=O)(=O)N1CCC(Cl)C1	228
N#CCC([NH])(C#N)C1CC1	N#CCC([NH-])(C#N)C1CC1	228
[CH2]S(=O)(=O)CC=CC(=O)CC=O	[CH2-]S(=O)(=O)CC=CC(=O)CC=O	269
CS(=O)(=O)[CH]C=CC(=O)CC=O	CS(=O)(=O)[CH-]C=CC(=O)CC=O	306
CS(=O)(=O)CC=CC(=O)[CH]C=O	CS(=O)(=O)CC=CC(=O)[CH-]C=O	343